# Conformers (calculated, isolated molecules, atoms numbered as in the SMILES, hydrogens last, from a machine-learned potential, ±0.1 kcal/mol)

## C=C[C@@H](S/C=C/C(=O)O)c1ccc(Cl)cc1

conformer: shape, ΔE (kcal/mol)
- 1: C1-C2-C3-S4 114°; C2-C3-S4-C5 -60°; C3-S4-C5-C6 -176°; C5-C6-C7-O8 -1°; C6-C7-O9-H23 -180°, 0.00
- 2: C1-C2-C3-S4 115°; C2-C3-S4-C5 -59°; C3-S4-C5-C6 -176°; C5-C6-C7-O8 178°; C6-C7-O9-H23 180°, 0.55
- 3: C1-C2-C3-S4 110°; C2-C3-S4-C5 174°; C3-S4-C5-C6 -180°; C5-C6-C7-O8 1°; C6-C7-O9-H23 180°, 0.71
- 4: C1-C2-C3-S4 -2°; C2-C3-S4-C5 72°; C3-S4-C5-C6 -177°; C5-C6-C7-O8 0°; C6-C7-O9-H23 -180°, 0.85
- 5: C1-C2-C3-S4 110°; C2-C3-S4-C5 172°; C3-S4-C5-C6 179°; C5-C6-C7-O8 -179°; C6-C7-O9-H23 -179°, 1.12

## C=C[C@@H](S/C=C/C(=O)O)c1ccc(OC)cc1

- 1: C1-C2-C3-S4 114°; C2-C3-S4-C5 -58°; C3-S4-C5-C6 -175°; C5-C6-C7-O8 179°; C6-C7-O9-H24 180°, 0.00
- 2: C1-C2-C3-S4 110°; C2-C3-S4-C5 173°; C3-S4-C5-C6 175°; C5-C6-C7-O8 2°; C6-C7-O9-H24 -180°, 0.01
- 3: C1-C2-C3-S4 -4°; C2-C3-S4-C5 74°; C3-S4-C5-C6 -174°; C5-C6-C7-O8 -1°; C6-C7-O9-H24 180°, 0.17
- 4: C1-C2-C3-S4 -5°; C2-C3-S4-C5 -179°; C3-S4-C5-C6 176°; C5-C6-C7-O8 1°; C6-C7-O9-H24 -180°, 0.44
- 5: C1-C2-C3-S4 -130°; C2-C3-S4-C5 -67°; C3-S4-C5-C6 171°; C5-C6-C7-O8 0°; C6-C7-O9-H24 -180°, 0.94

## C=C[C@@H](S/C=C\C(=O)O)c1ccc(OC)cc1

- 1: C1-C2-C3-S4 116°; C2-C3-S4-C5 -60°; C3-S4-C5-C6 -178°; C5-C6-C7-O8 -1°; C6-C7-O9-H24 180°, 0.00
- 2: C1-C2-C3-S4 -127°; C2-C3-S4-C5 -173°; C3-S4-C5-C6 179°; C5-C6-C7-O8 0°; C6-C7-O9-H24 180°, 0.28
- 3: C1-C2-C3-S4 -6°; C2-C3-S4-C5 -68°; C3-S4-C5-C6 179°; C5-C6-C7-O8 0°; C6-C7-O9-H24 180°, 0.72
- 4: C1-C2-C3-S4 -3°; C2-C3-S4-C5 180°; C3-S4-C5-C6 179°; C5-C6-C7-O8 0°; C6-C7-O9-H24 -180°, 1.01
- 5: C1-C2-C3-S4 115°; C2-C3-S4-C5 76°; C3-S4-C5-C6 -178°; C5-C6-C7-O8 0°; C6-C7-O9-H24 180°, 1.33

## C=C[C@@H](S/C=C/C(=O)O)c1ccc([N+](=O)[O-])cc1

- 1: C1-C2-C3-S4 115°; C2-C3-S4-C5 -60°; C3-S4-C5-C6 -175°; C5-C6-C7-O8 -1°; C6-C7-O9-H25 180°, 0.00
- 2: C1-C2-C3-S4 -126°; C2-C3-S4-C5 -169°; C3-S4-C5-C6 -172°; C5-C6-C7-O8 1°; C6-C7-O9-H25 180°, 0.49
- 3: C1-C2-C3-S4 116°; C2-C3-S4-C5 -59°; C3-S4-C5-C6 -175°; C5-C6-C7-O8 178°; C6-C7-O9-H25 180°, 0.62
- 4: C1-C2-C3-S4 1°; C2-C3-S4-C5 70°; C3-S4-C5-C6 -178°; C5-C6-C7-O8 0°; C6-C7-O9-H25 -180°, 0.80
- 5: C1-C2-C3-S4 2°; C2-C3-S4-C5 70°; C3-S4-C5-C6 171°; C5-C6-C7-O8 -2°; C6-C7-O9-H25 -180°, 0.86

## C=C[C@@H](S/C=C\C(=O)O)c1ccc([N+](=O)[O-])cc1

- 1: C1-C2-C3-S4 118°; C2-C3-S4-C5 -60°; C3-S4-C5-C6 -178°; C5-C6-C7-O8 -1°; C6-C7-O9-H25 180°, 0.00
- 2: C1-C2-C3-S4 110°; C2-C3-S4-C5 177°; C3-S4-C5-C6 179°; C5-C6-C7-O8 0°; C6-C7-O9-H25 -180°, 0.58
- 3: C1-C2-C3-S4 -120°; C2-C3-S4-C5 52°; C3-S4-C5-C6 175°; C5-C6-C7-O8 2°; C6-C7-O9-H25 -180°, 1.01
- 4: C1-C2-C3-S4 -127°; C2-C3-S4-C5 -72°; C3-S4-C5-C6 178°; C5-C6-C7-O8 0°; C6-C7-O9-H25 -180°, 1.75

## C=C[C@@H](S/C=C/C(=O)OC)C(C)=O

- 1: C1-C2-C3-S4 110°; C2-C3-S4-C5 62°; C3-S4-C5-C6 -169°; C5-C6-C7-O8 -2°; C6-C7-O9-C10 -180°, 0.00
- 2: C1-C2-C3-S4 111°; C2-C3-S4-C5 64°; C3-S4-C5-C6 -171°; C5-C6-C7-O8 177°; C6-C7-O9-C10 180°, 0.26
- 3: C1-C2-C3-S4 112°; C2-C3-S4-C5 -72°; C3-S4-C5-C6 -175°; C5-C6-C7-O8 -2°; C6-C7-O9-C10 180°, 0.47
- 4: C1-C2-C3-S4 -121°; C2-C3-S4-C5 62°; C3-S4-C5-C6 -178°; C5-C6-C7-O8 180°; C6-C7-O9-C10 180°, 0.96